## Electron affinities of radicals, calculated (isolated molecules, 298.15 K, ±0.5 kcal/mol)

| radical | anion | electron affinity (kcal/mol) |
| --- | --- | --- |
| CSCC[C](C)C(=O)O | CSCC[C-](C)C(=O)O | 39.7 |
| CSCCC(C)C([O])=O | CSCCC(C)C(=O)[O-] | 83.0 |
| C=CC=C(C=O)C[O] | C=CC=C(C=O)C[O-] | 55.5 |
| CN(C)C=C[S] | CN(C)C=C[S-] | 36.5 |